Distorted molecules: calculated forces (meV/Å, ±9) and positions (Å); atoms in the order of the SMILES, hydrogens last

**Clc1ccc([C@@H]2[C@@H]3[C@@H](c4cccs4)[C@H]23)cc1**

Energy above the relaxed shape: 11357 meV

atom Fx Fy Fz x y z
Cl1 -1500 -260 -181 5.289 1.643 -1.994
C2 7672 13064 2871 3.371 1.264 -1.972
C3 809 -12270 -1976 3.135 0.095 -2.126
C4 -6921 -5616 1455 1.862 -0.282 -2.010
C5 6108 8661 -2287 0.742 0.412 -1.600
C6 651 -4743 703 -0.658 0.401 -1.577
C7 -4037 1563 4810 -1.327 0.554 -0.396
C8 -4932 -29 3336 -0.603 -0.352 0.575
C9 3446 667 -2498 -1.405 -0.725 1.908
C10 -2569 976 -6844 -2.671 -1.074 2.067
C11 -1901 -26 5291 -2.985 -1.654 3.234
C12 267 2610 -15140 -1.985 -1.560 4.228
S13 -22 99 2854 -0.516 -1.118 3.256
C14 -1559 546 -3867 -1.103 -0.933 -0.608
C15 4372 -3221 1833 1.222 1.960 -1.583
C16 -12438 -30592 -2371 2.717 2.378 -1.445
H17 -1251 2132 -28 3.898 -0.775 -2.253
H18 1512 1015 -622 1.500 -1.376 -1.978
H19 -1214 263 -2797 -1.231 0.475 -2.410
H20 2028 -1595 -680 -2.281 1.185 -0.124
H21 4114 419 644 0.355 -0.169 0.760
H22 795 -593 3266 -3.278 -0.943 1.004
H23 675 -207 -335 -4.027 -1.844 3.544
H24 651 -3053 11561 -1.926 -1.774 5.089
H25 676 620 621 -1.860 -1.677 -0.915
H26 -2109 2004 578 0.563 2.645 -1.219
H27 6678 27565 -198 2.877 3.136 -1.463

**C=C/C=C/[C@@H](C=O)C(=O)O**

Energy above the relaxed shape: 530 meV

atom Fx Fy Fz x y z
C1 -5 19 -1 2.788 -0.842 2.291
C2 5 -13 17 1.751 -1.132 1.497
C3 50 -68 57 0.983 -0.124 0.786
C4 83 134 -74 -0.064 -0.410 0.003
C5 -581 -742 32 -0.826 0.629 -0.762
C6 -164 -11 186 -0.368 0.602 -2.221
O7 3 -41 -52 -1.086 0.363 -3.154
C8 5632 10459 -1869 -2.360 0.317 -0.698
O9 -4554 -8681 1496 -2.851 -0.657 -0.531
O10 -180 -1328 255 -2.988 1.548 -0.922
H11 8 -13 3 3.336 -1.616 2.806
H12 -2 -7 -5 3.107 0.181 2.442
H13 2 13 3 1.448 -2.164 1.360
H14 -2 3 -10 1.287 0.909 0.923
H15 28 -27 12 -0.389 -1.434 -0.133
H16 -223 -32 32 -0.593 1.626 -0.383
H17 22 25 -17 0.709 0.801 -2.349
H18 -120 309 -66 -3.927 1.318 -0.939

**CC(=O)C[C@@H](CN)CP(C)C**

Energy above the relaxed shape: 986 meV

atom Fx Fy Fz x y z
C1 23 0 20 0.793 -1.955 2.644
C2 -183 -374 10 1.002 -0.669 1.892
O3 40 41 -108 0.916 0.412 2.438
C4 -1392 -2931 -1348 1.377 -0.798 0.429
C5 -124 -273 -172 0.989 0.411 -0.417
C6 28 -50 -36 1.970 0.626 -1.566
N7 -12 31 -21 2.024 -0.537 -2.454
C8 -28 36 -15 -0.443 0.293 -0.945
P9 -10 -13 16 -1.737 0.051 0.350
C10 15 -6 -27 -3.210 0.117 -0.745
C11 -8 20 2 -1.807 1.743 1.051
H12 8 10 -6 -0.125 -2.417 2.281
H13 -19 14 -11 1.611 -2.649 2.446
H14 7 7 15 0.711 -1.759 3.708
H15 -98 -257 -128 2.464 -0.931 0.416
H16 1702 3752 1681 0.840 -1.999 -0.100
H17 8 -42 56 1.054 1.292 0.226
H18 -6 13 16 1.704 1.553 -2.087
H19 5 3 1 2.968 0.766 -1.148
H20 18 -5 17 1.199 -0.572 -3.039
H21 4 10 -6 2.812 -0.461 -3.081
H22 1 10 9 -0.695 1.178 -1.541
H23 24 -5 17 -0.514 -0.579 -1.603
H24 -4 -8 4 -3.197 0.999 -1.388
H25 -5 0 6 -4.114 0.137 -0.137
H26 -2 14 10 -3.245 -0.777 -1.369
H27 15 -3 -13 -2.678 1.826 1.702
H28 -5 4 3 -1.877 2.499 0.267
H29 -3 0 6 -0.917 1.920 1.653